## Reaction enthalpies from bond strengths, calculated (isolated molecules, 298.15 K, bond dissociation enthalpies in kJ/mol, ±2 kJ/mol)

CC#CC1CCC(CC(C)=O)CC1 + chlorine (ClCl) -> CC(=O)CC1CCC(Cl)CC1 + CC#CCl
Broken: C-C in CC#CC1CCC(CC(C)=O)CC1 518, Cl-Cl in chlorine (ClCl) 242
Formed: C-Cl in CC(=O)CC1CCC(Cl)CC1 361, C-Cl in CC#CCl 459
ΔH = 760 - 820 = -60 kJ/mol

CS(=O)(=O)c1ccnc(CO)c1 + hydrogen chloride (Cl) -> O=S(=O)(CCl)c1ccnc(CO)c1 + hydrogen ([H][H])
Broken: C-H in CS(=O)(=O)c1ccnc(CO)c1 437, Cl-H in hydrogen chloride (Cl) 431
Formed: C-Cl in O=S(=O)(CCl)c1ccnc(CO)c1 343, H-H in hydrogen ([H][H]) 435
ΔH = 868 - 778 = 90 kJ/mol

CCCCC(C)C#N + hydrogen bromide (Br) -> CC(C#N)CCBr + ethane (CC)
Broken: C-C in CCCCC(C)C#N 372, Br-H in hydrogen bromide (Br) 365
Formed: C-Br in CC(C#N)CCBr 299, C-H in ethane (CC) 423
ΔH = 737 - 722 = 15 kJ/mol